Computed isomers (gas phase, 298.15 K, ±0.011 eV)

C7H11NO3S:

| isomer | enthalpy above the lowest of these (eV) |
| --- | --- |
| C=C/C=C(/CN)C(=O)S(C)(=O)=O | 0.088 |
| C=C/C=C(\CN)C(=O)S(C)(=O)=O | 0.000 |

C12H12O3:

| isomer | enthalpy above the lowest of these (eV) |
| --- | --- |
| COC(=O)/C=C\C(=O)Cc1ccccc1 | 0.139 |
| COC(=O)/C=C/C(=O)Cc1ccccc1 | 0.000 |

C16H16FNO3:

| isomer | enthalpy above the lowest of these (eV) |
| --- | --- |
| O=C(O)[C@H]1CC[C@@H](OCc2cccc3cccnc23)[C@H]1F | 0.071 |
| O=C(O)[C@H]1CC[C@H](OCc2cccc3cccnc23)[C@@H]1F | 0.045 |
| O=C(O)[C@H]1CC[C@H](OCc2cccc3cccnc23)[C@H]1F | 0.025 |
| O=C(O)[C@H]1CC[C@@H](OCc2cccc3cccnc23)[C@@H]1F | 0.000 |